Computed electron affinities of radicals (isolated molecules, 298.15 K, ±1.8 kJ/mol)

radical,anion,electron affinity (kJ/mol)
[O]CCC1CCC1,[O-]CCC1CCC1,179
[O]CCCCC1CC1,[O-]CCCCC1CC1,182
O=CCC[CH]C(=O)O,O=CCC[CH-]C(=O)O,194
[O]CCCC1CO1,[O-]CCCC1CO1,202
[O]CCCCC=O,O=CCCCC[O-],207
O=C[CH]CCCO,O=C[CH-]CCCO,210
[O]CCCCCl,[O-]CCCCCl,211
[O]CCBr,[O-]CCBr,231
[O]B(O)CCCCO,[O-]B(O)CCCCO,310
[O]B(O)CCF,[O-]B(O)CCF,320
[O]B(O)CCBr,[O-]B(O)CCBr,334
[O]C(=O)CCCC=O,O=CCCCC(=O)[O-],347